Calculated geometry and vibrations (gas phase, Å, at the energy minimum)

**COC(=O)[C@]1(C(=O)C2CCCC2)CN1, C10H15NO3**

Vibrational wavenumbers, cm⁻¹: 10, 34, 54, 65, 109, 148, 160, 167, 247, 263, 285, 315, 336, 340, 367, 412, 498, 549, 581, 669, 748, 768, 794, 830, 862, 885, 896, 925, 928, 943, 952, 961, 1013, 1018, 1038, 1048, 1078, 1114, 1129, 1155, 1179, 1186, 1200, 1215, 1236, 1245, 1267, 1294, 1296, 1313, 1334, 1346, 1350, 1358, 1385, 1416, 1485, 1495, 1497, 1498, 1498, 1505, 1507, 1521, 1745, 1787, 3035, 3042, 3055, 3068, 3069, 3082, 3097, 3104, 3110, 3122, 3135, 3152, 3185, 3243, 3455
Zero-point energy: 154.1 kcal/mol
Entropy at 298.15 K (vibrations below 60 cm^-1 counted as 60): 493.2 J/(mol K)
Rotational constants (GHz): 1.115, 0.490, 0.405

29
COC(=O)[C@]1(C(=O)C2CCCC2)CN1 C10H15NO3
H 1.55 3.89 -1.16
O -1.28 -0.80 1.85
H -2.91 -2.85 2.01
C -3.01 -2.55 0.97
C 0.13 2.26 -1.60
O 2.50 -0.38 0.47
H 0.12 3.83 -0.12
H 1.59 -2.02 -1.43
H -3.53 -3.31 0.39
C -0.93 -1.52 0.94
H -3.54 -1.60 0.92
H -1.39 1.60 -0.22
C -0.46 1.22 -0.64
C 1.56 2.27 0.32
H -0.62 2.74 -2.21
H 1.80 2.73 1.28
C 0.81 -2.40 -0.79
H 2.50 1.91 -0.11
H 2.14 -2.51 0.73
H -0.69 0.28 -1.14
C 0.60 1.08 0.49
C 0.86 3.21 -0.65
C 0.45 -1.51 0.36
H 0.03 -2.99 -1.24
H 0.08 1.11 1.45
H 0.86 1.79 -2.26
O -1.72 -2.43 0.36
C 1.29 -0.26 0.46
N 1.17 -2.78 0.57

**CN(/C=C/O)CCCl, C5H10ClNO**

Vibrational wavenumbers, cm⁻¹: 56, 86, 127, 182, 214, 233, 272, 299, 336, 378, 444, 502, 586, 777, 787, 801, 891, 920, 1044, 1050, 1093, 1118, 1153, 1168, 1216, 1281, 1299, 1312, 1338, 1392, 1397, 1413, 1461, 1489, 1493, 1504, 1529, 1723, 2967, 3053, 3076, 3092, 3104, 3129, 3143, 3156, 3236, 3834
Zero-point energy: 94.6 kcal/mol
Entropy at 298.15 K (vibrations below 60 cm^-1 counted as 60): 404.5 J/(mol K)
Rotational constants (GHz): 3.196, 0.683, 0.605

18
CN(/C=C/O)CCCl C5H10ClNO
H 0.46 2.02 0.66
H 1.98 -0.60 1.11
Cl 3.16 1.41 1.39
N -0.62 0.26 0.48
H 0.38 1.04 2.12
C -0.82 -1.06 1.04
H -1.28 -1.65 -1.43
H 2.01 0.36 -0.37
C -1.10 -0.63 -1.74
H -1.19 0.45 -3.32
C -0.74 0.35 -0.91
H -0.12 -1.81 0.66
C 1.86 0.40 0.70
H -0.58 1.35 -1.30
C 0.50 1.00 1.04
O -1.34 -0.47 -3.08
H -0.72 -1.00 2.13
H -1.83 -1.40 0.81

**Cl/C=C\Cl, C2H2Cl2**

Vibrational wavenumbers, cm⁻¹: 168, 413, 578, 706, 736, 875, 899, 1205, 1326, 1637, 3219, 3238
Zero-point energy: 21.4 kcal/mol
Entropy at 298.15 K (vibrations below 60 cm^-1 counted as 60): 289.1 J/(mol K)
Rotational constants (GHz): 11.623, 2.545, 2.088

6
Cl/C=C\Cl C2H2Cl2
C 0.51 -0.04 0.46
H -1.54 0.39 0.36
C -0.65 0.11 -0.18
H 0.57 0.10 1.53
Cl -0.86 -0.09 -1.86
Cl 1.97 -0.47 -0.31

**C[Si](C)(C)C[C@H](O)CC#N, C7H15NOSi**

Vibrational wavenumbers, cm⁻¹: 46, 57, 76, 108, 145, 148, 163, 174, 179, 198, 203, 226, 256, 305, 369, 398, 412, 451, 580, 615, 677, 688, 700, 708, 722, 773, 814, 863, 867, 873, 882, 947, 994, 1046, 1109, 1158, 1218, 1250, 1286, 1288, 1295, 1307, 1319, 1390, 1428, 1453, 1457, 1462, 1463, 1466, 1470, 1474, 1480, 2292, 3009, 3019, 3025, 3027, 3030, 3068, 3070, 3106, 3107, 3108, 3110, 3115, 3123, 3132, 3802
Zero-point energy: 130.9 kcal/mol
Entropy at 298.15 K (vibrations below 60 cm^-1 counted as 60): 493.3 J/(mol K)
Rotational constants (GHz): 2.351, 0.510, 0.495

25
C[Si](C)(C)C[C@H](O)CC#N C7H15NOSi
C 0.91 -0.52 2.02
C -0.82 -1.03 -0.79
H -1.81 -0.63 -2.66
C -1.93 -2.67 -2.24
H -0.70 2.28 2.34
H 0.46 -2.25 -1.61
C 0.17 2.43 1.71
O 0.44 -1.32 -1.38
H 2.50 0.28 -0.72
C -1.95 -1.28 -1.80
H 0.01 -0.72 2.60
Si 0.65 0.87 0.80
H 1.71 -0.27 2.72
H 0.99 2.77 2.35
H -0.05 3.24 1.01
H 1.20 -1.44 1.51
H 3.01 1.50 0.46
H -1.73 0.64 0.18
H 2.03 1.96 -0.93
H -2.92 -1.06 -1.35
H -0.98 -1.68 0.08
C -0.79 0.42 -0.34
N -1.83 -3.78 -2.56
C 2.20 1.18 -0.19
H -0.76 1.07 -1.22

**O=C(O)C/C=N/CCC(=O)O, C6H9NO4**

Vibrational wavenumbers, cm⁻¹: 26, 45, 52, 73, 129, 189, 200, 265, 349, 399, 406, 511, 528, 563, 590, 629, 663, 739, 818, 848, 857, 910, 930, 986, 1015, 1032, 1096, 1114, 1179, 1238, 1242, 1275, 1288, 1326, 1367, 1384, 1415, 1435, 1439, 1460, 1499, 1515, 1732, 1812, 1828, 3033, 3053, 3065, 3067, 3094, 3104, 3117, 3294, 3770
Zero-point energy: 98.6 kcal/mol
Entropy at 298.15 K (vibrations below 60 cm^-1 counted as 60): 444.1 J/(mol K)
Rotational constants (GHz): 2.140, 0.501, 0.491

20
O=C(O)C/C=N/CCC(=O)O C6H9NO4
C -0.46 -0.86 -1.97
H -1.36 1.38 0.73
O -1.38 2.19 1.29
O -0.31 2.89 3.10
C 0.38 0.79 2.27
H -0.30 -2.17 -0.27
C -0.89 -1.30 -0.58
H 0.73 -1.20 1.37
C 0.12 -0.30 1.28
H -0.96 0.06 -2.26
H 0.32 0.37 3.28
O 1.37 -0.02 -3.20
H -1.94 -1.58 -0.61
H 2.33 0.06 -3.19
H 1.42 1.11 2.16
N -0.75 -0.20 0.35
O 1.83 -0.99 -1.23
C 1.03 -0.64 -2.06
H -0.72 -1.62 -2.71
C -0.47 2.05 2.26